Calculated conformers (gas phase, atoms numbered as in the SMILES, hydrogens last, ±0.4 kJ/mol)

C1CC[C@H]2NCC[C@H](Cc3nc4c(o3)COCC4)CC[C@H]2C1:

conformer,shape,ΔE (kJ/mol)
1,C7-C8-C9-C10 67°; C8-C9-C10-N11 7°; N5 on C4 equatorial; C20 on C21 axial,0.00
2,C7-C8-C9-C10 178°; C8-C9-C10-N11 122°; N5 on C4 equatorial; C20 on C21 axial,1.18
3,C7-C8-C9-C10 -72°; C8-C9-C10-N11 -109°; N5 on C4 equatorial; C20 on C21 axial,3.28
4,C7-C8-C9-C10 -62°; C8-C9-C10-N11 -88°; N5 on C4 equatorial; C20 on C21 axial,3.66
5,C7-C8-C9-C10 171°; C8-C9-C10-N11 -27°; N5 on C4 equatorial; C20 on C21 axial,4.08

C1CC[C@H]2NCC[C@@H](Cc3nc4c(o3)COCC4)CC[C@H]2C1:

conformer,shape,ΔE (kJ/mol)
1,C7-C8-C9-C10 -56°; C8-C9-C10-N11 -79°; N5 on C4 equatorial; C20 on C21 axial,0.00
2,C7-C8-C9-C10 -56°; C8-C9-C10-N11 -70°; N5 on C4 equatorial; C20 on C21 axial,0.10
3,C7-C8-C9-C10 68°; C8-C9-C10-N11 -100°; N5 on C4 equatorial; C20 on C21 axial,0.70
4,C7-C8-C9-C10 -175°; C8-C9-C10-N11 -117°; N5 on C4 equatorial; C20 on C21 axial,1.66

CC(=O)NCN(C)/C=C/c1ccc([N+](=O)[O-])cc1:

conformer,shape,ΔE (kJ/mol)
1,C1-C2-N4-C5 -176°; C2-N4-C5-N6 94°; N4-C5-N6-C7 -68°; C5-N6-C8-C9 -151°; C8-C9-C10-C11 -161°,0.00
2,C1-C2-N4-C5 178°; C2-N4-C5-N6 -94°; N4-C5-N6-C7 69°; C5-N6-C8-C9 152°; C8-C9-C10-C11 -14°,0.00
3,C1-C2-N4-C5 178°; C2-N4-C5-N6 -94°; N4-C5-N6-C7 69°; C5-N6-C8-C9 150°; C8-C9-C10-C11 -17°,0.02
4,C1-C2-N4-C5 179°; C2-N4-C5-N6 -95°; N4-C5-N6-C7 75°; C5-N6-C8-C9 -7°; C8-C9-C10-C11 16°,4.20